**Computed electron affinities of radicals (isolated molecules, 298.15 K, machine-learned potential, ±2 kJ/mol)**

| radical | anion | electron affinity (kJ/mol) |
| --- | --- | --- |
| CCC1=Nc2ccc(-c3ccccc3)cc2[N]1 | CCc1nc2ccc(-c3ccccc3)cc2[n-]1 | 301.8 |
| CSc1cccc(C(=O)[N]CO)c1 | CSc1cccc(C(=O)[N-]CO)c1 | 319.9 |
| CSc1cccc(C(=O)NC[O])c1 | CSc1cccc(C(=O)NC[O-])c1 | 278.7 |
| C[N]c1[nH]cnc1OC1CCC(CC(=O)n2cccn2)O1 | C[N-]c1[nH]cnc1OC1CCC(CC(=O)n2cccn2)O1 | 107.8 |
| CNc1[nH]cnc1OC1CCC([CH]C(=O)n2cccn2)O1 | CNc1[nH]cnc1OC1CCC([CH-]C(=O)n2cccn2)O1 | 272.7 |
| N#CC([NH])(CS)CC(=O)O | N#CC([NH-])(CS)CC(=O)O | 219.3 |
| N#CC(N)(C[S])CC(=O)O | N#CC(N)(C[S-])CC(=O)O | 271.1 |
| N#CC(N)([CH]C(=O)O)CS | N#CC(N)([CH-]C(=O)O)CS | 266.4 |
| N#CC(N)(CS)CC([O])=O | N#CC(N)(CS)CC(=O)[O-] | 409.4 |
| CC([S])CC#N | CC([S-])CC#N | 256.5 |
| Cc1cccc(O[CH]C=O)c1 | Cc1cccc(O[CH-]C=O)c1 | 182.2 |
| [NH]C(=O)C1CCN(CO)CC1 | [NH-]C(=O)C1CCN(CO)CC1 | 292.4 |
| NC(=O)[C]1CCN(CO)CC1 | NC(=O)[C-]1CCN(CO)CC1 | 146.9 |
| [O]c1nc([N+](=O)[O-])cs1 | O=[N+]([O-])c1csc([O-])n1 | 341.3 |